## Electron affinities of radicals (calculated, isolated molecules, 298.15 K, ±0.7 kcal/mol)

radical: anion; electron affinity (kcal/mol)
COC(=O)[CH]Cc1cccc2ncc(C=NO)cc12: COC(=O)[CH-]Cc1cccc2ncc(C=NO)cc12; 45.1
COC(=O)CCc1cccc2ncc(C=N[O])cc12: COC(=O)CCc1cccc2ncc(C=N[O-])cc12; 52.0
COC(=O)[CH]Cc1ncccc1OCC1CCSC1: COC(=O)[CH-]Cc1ncccc1OCC1CCSC1; 45.9